**Geometry and vibrations, computed (gas phase, Å, at the energy minimum)**

**O=C(Nc1nnsn1)[C@@H]1C[C@H]2OCCCC[C@@H]2CN1, C11H17N5O2S**

Harmonic vibrations (cm^-1): 15, 24, 46, 70, 75, 107, 127, 186, 224, 246, 276, 294, 314, 333, 356, 364, 368, 400, 418, 460, 503, 518, 543, 548, 559, 608, 629, 646, 724, 751, 793, 805, 826, 832, 846, 849, 861, 895, 909, 930, 951, 982, 1001, 1012, 1026, 1050, 1054, 1089, 1111, 1125, 1142, 1153, 1164, 1173, 1186, 1207, 1216, 1247, 1256, 1265, 1286, 1292, 1316, 1324, 1330, 1335, 1358, 1365, 1385, 1393, 1399, 1403, 1409, 1421, 1424, 1476, 1491, 1493, 1499, 1507, 1512, 1521, 1549, 1566, 1784, 2992, 2999, 3014, 3018, 3021, 3022, 3029, 3031, 3053, 3065, 3069, 3081, 3084, 3090, 3098, 3534, 3635
Zero-point energy: 8.081 eV
Entropy at 298.15 K (vibrations below 60 cm^-1 counted as 60): 545.6 J/(mol K)
Rotational constants (GHz): 0.747, 0.157, 0.147

36
C11H17N5O2S
O -2.501 -0.860 -1.861
C -1.369 -1.271 -1.779
N -1.067 -2.600 -1.534
C -1.961 -3.636 -1.380
N -1.419 -4.902 -1.366
N -2.339 -5.792 -1.200
S -3.803 -5.040 -1.074
N -3.260 -3.521 -1.229
C -0.138 -0.373 -2.009
C 0.956 -0.542 -0.951
C 0.508 0.046 0.379
O 1.435 -0.264 1.406
C 2.456 0.682 1.684
C 2.017 1.693 2.731
C 1.047 2.759 2.235
C -0.181 2.217 1.508
C 0.179 1.523 0.197
C -0.940 1.607 -0.834
N -0.502 1.026 -2.105
H -0.105 -2.892 -1.558
H 0.265 -0.681 -2.979
H 1.231 -1.587 -0.804
H 1.848 -0.018 -1.300
H -0.415 -0.457 0.691
H 2.802 1.176 0.770
H 3.290 0.097 2.072
H 2.909 2.182 3.134
H 1.565 1.129 3.550
H 1.575 3.434 1.554
H 0.728 3.366 3.084
H -0.854 3.051 1.294
H -0.730 1.528 2.155
H 1.045 2.026 -0.246
H -1.840 1.120 -0.437
H -1.183 2.653 -1.019
H -1.250 1.120 -2.780

**O=C(Nc1nnsn1)N1C[C@@H](C(F)(F)/C=N/O)CS1, C7H8F2N6O2S2**

Harmonic vibrations (cm^-1): 12, 28, 31, 51, 79, 85, 103, 112, 133, 188, 211, 223, 253, 290, 320, 343, 368, 378, 402, 424, 439, 466, 499, 536, 544, 590, 594, 630, 660, 683, 744, 749, 757, 765, 784, 828, 852, 892, 919, 937, 956, 986, 1007, 1047, 1060, 1066, 1117, 1126, 1163, 1174, 1195, 1238, 1256, 1278, 1296, 1307, 1312, 1347, 1364, 1401, 1455, 1483, 1500, 1550, 1585, 1708, 1788, 3083, 3098, 3115, 3152, 3155, 3166, 3580, 3834
Zero-point energy: 4.888 eV
Entropy at 298.15 K (vibrations below 60 cm^-1 counted as 60): 572.9 J/(mol K)
Rotational constants (GHz): 0.623, 0.151, 0.140

27
C7H8F2N6O2S2
O -1.860 -1.075 0.308
C -1.070 -0.748 1.156
N -1.410 -0.133 2.346
C -2.683 0.207 2.732
N -2.772 1.054 3.816
N -4.006 1.296 4.109
S -4.981 0.486 3.050
N -3.802 -0.210 2.185
N 0.302 -1.027 1.045
C 0.832 -1.192 -0.308
C 1.690 0.061 -0.639
C 1.079 0.894 -1.744
F 1.785 2.060 -1.873
F -0.186 1.270 -1.395
C 1.009 0.261 -3.100
N 1.575 -0.863 -3.277
O 1.434 -1.290 -4.588
C 1.829 0.914 0.636
S 1.486 -0.244 1.985
H -0.670 0.235 2.923
H 1.457 -2.080 -0.338
H -0.007 -1.323 -0.984
H 2.672 -0.255 -0.981
H 0.487 0.793 -3.889
H 1.884 -2.138 -4.590
H 1.099 1.720 0.657
H 2.827 1.326 0.756

**O=C(Nc1nnsn1)N1CCCNC1, C6H10N6OS**

Harmonic vibrations (cm^-1): 40, 50, 70, 85, 136, 185, 258, 288, 291, 366, 415, 430, 468, 485, 539, 594, 601, 634, 675, 732, 753, 778, 786, 804, 856, 874, 886, 906, 919, 993, 1021, 1041, 1064, 1085, 1150, 1180, 1199, 1212, 1234, 1270, 1310, 1329, 1356, 1367, 1382, 1400, 1418, 1466, 1480, 1485, 1490, 1497, 1504, 1507, 1580, 1757, 3029, 3032, 3040, 3068, 3092, 3103, 3149, 3187, 3513, 3592
Zero-point energy: 5.113 eV
Entropy at 298.15 K (vibrations below 60 cm^-1 counted as 60): 459.9 J/(mol K)
Rotational constants (GHz): 1.393, 0.355, 0.317

24
C6H10N6OS
O 1.536 1.149 -1.648
C 1.195 0.397 -0.756
N 2.017 -0.721 -0.455
C 2.491 -1.048 0.793
N 3.638 -1.816 0.833
N 3.979 -2.070 2.050
S 2.896 -1.369 3.082
N 1.947 -0.709 1.942
N 0.073 0.525 -0.011
C -0.760 1.700 -0.249
C -1.944 1.339 -1.136
C -2.690 0.154 -0.529
N -1.816 -0.984 -0.253
C -0.672 -0.609 0.544
H 2.720 -0.841 -1.169
H -1.116 2.047 0.724
H -0.140 2.471 -0.695
H -1.576 1.078 -2.131
H -2.608 2.199 -1.239
H -3.139 0.456 0.422
H -3.499 -0.179 -1.176
H -1.499 -1.391 -1.125
H -1.021 -0.315 1.534
H -0.014 -1.462 0.649

**O=C(Nc1nnsn1)N[C@@H]1C[C@@H]2C[C@@H](CO)CO[C@H]2O1, C10H15N5O4S**

Harmonic vibrations (cm^-1): 17, 30, 52, 65, 95, 102, 106, 113, 146, 216, 234, 251, 262, 280, 289, 304, 334, 374, 409, 425, 467, 502, 525, 542, 554, 565, 588, 616, 660, 663, 732, 747, 770, 778, 790, 822, 848, 859, 883, 889, 913, 954, 962, 990, 1002, 1028, 1047, 1053, 1078, 1116, 1124, 1140, 1153, 1158, 1169, 1188, 1201, 1209, 1221, 1258, 1267, 1287, 1307, 1309, 1324, 1334, 1352, 1353, 1374, 1384, 1393, 1397, 1424, 1430, 1434, 1441, 1460, 1496, 1502, 1508, 1526, 1591, 1609, 1779, 2975, 3004, 3006, 3029, 3037, 3047, 3066, 3076, 3080, 3084, 3138, 3143, 3552, 3634, 3863
Zero-point energy: 7.556 eV
Entropy at 298.15 K (vibrations below 60 cm^-1 counted as 60): 569.1 J/(mol K)
Rotational constants (GHz): 1.332, 0.105, 0.104

35
C10H15N5O4S
O -1.038 -0.699 -2.198
C -0.061 -1.381 -2.435
N 0.053 -1.943 -3.720
C 1.021 -2.720 -4.285
N 2.170 -3.057 -3.614
N 2.942 -3.795 -4.351
S 2.229 -4.030 -5.809
N 0.889 -3.178 -5.519
N 0.927 -1.676 -1.560
C 1.020 -1.033 -0.271
C -0.204 -1.251 0.644
C -0.278 0.090 1.348
C -1.556 0.621 1.968
C -1.322 2.090 2.364
C -0.477 2.206 3.621
O -0.567 3.552 4.073
C -0.692 2.887 1.216
O 0.485 2.270 0.689
C 0.117 1.011 0.217
O 1.209 0.377 -0.402
H -0.732 -1.718 -4.308
H 1.748 -2.135 -1.925
H 1.923 -1.440 0.182
H -0.045 -2.098 1.309
H -1.092 -1.427 0.042
H 0.538 0.150 2.074
H -2.362 0.565 1.231
H -1.869 0.038 2.837
H -2.283 2.559 2.591
H -0.857 1.520 4.385
H 0.562 1.946 3.406
H 0.116 3.700 4.729
H -1.423 3.010 0.408
H -0.388 3.868 1.568
H -0.704 1.119 -0.507

**O=C(Nc1nnsn1)N[C@@H]1C[C@H]2C[C@@H](CO)CO[C@H]2O1, C10H15N5O4S**

Harmonic vibrations (cm^-1): 14, 22, 36, 61, 72, 92, 100, 119, 154, 182, 223, 230, 258, 278, 282, 318, 356, 386, 402, 414, 456, 478, 517, 542, 565, 571, 621, 635, 650, 664, 728, 745, 748, 775, 799, 853, 865, 882, 886, 894, 916, 947, 960, 972, 1001, 1012, 1042, 1050, 1063, 1076, 1105, 1124, 1153, 1157, 1177, 1204, 1205, 1207, 1224, 1246, 1262, 1296, 1310, 1316, 1324, 1348, 1362, 1367, 1373, 1378, 1390, 1406, 1416, 1422, 1424, 1435, 1440, 1492, 1498, 1512, 1518, 1586, 1601, 1787, 3002, 3012, 3019, 3029, 3039, 3050, 3064, 3083, 3086, 3106, 3122, 3142, 3536, 3634, 3843
Zero-point energy: 7.547 eV
Entropy at 298.15 K (vibrations below 60 cm^-1 counted as 60): 575.6 J/(mol K)
Rotational constants (GHz): 0.939, 0.113, 0.108

35
C10H15N5O4S
O -1.749 1.871 2.465
C -2.289 1.862 1.380
N -3.623 2.300 1.300
C -4.511 2.308 0.263
N -4.152 1.943 -1.010
N -5.159 2.033 -1.824
S -6.474 2.556 -0.995
N -5.767 2.679 0.451
N -1.703 1.502 0.211
C -0.435 0.835 0.221
C 0.353 1.090 -1.067
C 1.096 -0.223 -1.264
C 2.343 -0.313 -0.384
C 2.747 -1.759 -0.128
C 3.937 -1.827 0.812
O 4.378 -3.152 1.062
C 1.550 -2.496 0.443
O 0.458 -2.480 -0.471
C 0.022 -1.213 -0.812
O -0.596 -0.580 0.309
H -3.994 2.563 2.197
H -2.285 1.440 -0.613
H 0.087 1.172 1.114
H 1.003 1.957 -0.979
H -0.342 1.266 -1.891
H 1.357 -0.408 -2.306
H 2.141 0.159 0.584
H 3.156 0.250 -0.846
H 3.018 -2.234 -1.079
H 3.660 -1.421 1.786
H 4.753 -1.212 0.420
H 4.722 -3.513 0.243
H 1.247 -2.037 1.390
H 1.772 -3.544 0.618
H -0.721 -1.374 -1.598